Computed conformers of C[C@@H](c1ccccn1)[C@@H]1CCS[C@@H]2CCCC[C@H]3CCC[C@@]321 (gas phase, atoms numbered as in the SMILES, hydrogens last, ±0.004 eV)

conformer  shape                                                                                                                       ΔE (eV)
1          C1-C2-C3-C4 -90°; C1-C2-C9-C10 -61°; C2 on C9 equatorial; C14 on C13 equatorial; C21 on C22 axial; C18 on C22 equatorial    0.000
2          C1-C2-C3-C4 -128°; C1-C2-C9-C10 -144°; C2 on C9 equatorial; C14 on C13 equatorial; C21 on C22 axial; C18 on C22 equatorial  0.018
3          C1-C2-C3-C4 74°; C1-C2-C9-C10 -65°; C2 on C9 equatorial; C14 on C13 equatorial; C21 on C22 axial; C18 on C22 equatorial     0.040
4          C1-C2-C3-C4 36°; C1-C2-C9-C10 -139°; C2 on C9 equatorial; C14 on C13 equatorial; C21 on C22 axial; C18 on C22 equatorial    0.053
5          C1-C2-C3-C4 46°; C1-C2-C9-C10 -77°; C2 on C9 equatorial; C14 on C13 equatorial; C21 on C22 axial; C18 on C22 equatorial     0.095